**Calculated conformers (gas phase, atoms numbered as in the SMILES, hydrogens last, ±0.1 kcal/mol)**

**C=C[C@H](CCO)C[C@H](C=C)Oc1ccccc1**

{"conformer": "1", "shape": "C1-C2-C3-C4 -115°; C2-C3-C4-C5 179°; C3-C4-C5-O6 -53°; C4-C5-O6-H26 -63°; C2-C3-C7-C8 -51°", "relative_energy_kcal_per_mol": 0.00}
{"conformer": "2", "shape": "C1-C2-C3-C4 -123°; C2-C3-C4-C5 62°; C3-C4-C5-O6 177°; C4-C5-O6-H26 66°; C2-C3-C7-C8 -178°", "relative_energy_kcal_per_mol": 0.05}
{"conformer": "3", "shape": "C1-C2-C3-C4 -116°; C2-C3-C4-C5 67°; C3-C4-C5-O6 61°; C4-C5-O6-H26 66°; C2-C3-C7-C8 -63°", "relative_energy_kcal_per_mol": 0.10}
{"conformer": "4", "shape": "C1-C2-C3-C4 122°; C2-C3-C4-C5 -68°; C3-C4-C5-O6 -78°; C4-C5-O6-H26 -77°; C2-C3-C7-C8 -177°", "relative_energy_kcal_per_mol": 0.14}
{"conformer": "5", "shape": "C1-C2-C3-C4 -122°; C2-C3-C4-C5 69°; C3-C4-C5-O6 64°; C4-C5-O6-H26 -177°; C2-C3-C7-C8 58°", "relative_energy_kcal_per_mol": 0.74}

**C#CC[C@H](NC#CC)C(=O)O**

{"conformer": "1", "shape": "C2-C3-C4-N5 64°; C3-C4-N5-C6 54°; C3-C4-C9-O10 111°; C4-C9-O11-H20 177°", "relative_energy_kcal_per_mol": 0.00}
{"conformer": "2", "shape": "C2-C3-C4-N5 61°; C3-C4-N5-C6 164°; C3-C4-C9-O10 110°; C4-C9-O11-H20 178°", "relative_energy_kcal_per_mol": 0.45}
{"conformer": "3", "shape": "C2-C3-C4-N5 -60°; C3-C4-N5-C6 -51°; C3-C4-C9-O10 -29°; C4-C9-O11-H20 -7°; hydrogen bond O11-H···N5 2.04 Å", "relative_energy_kcal_per_mol": 0.56}
{"conformer": "4", "shape": "C2-C3-C4-N5 53°; C3-C4-N5-C6 85°; C3-C4-C9-O10 -38°; C4-C9-O11-H20 -3°; hydrogen bond O11-H···N5 1.98 Å", "relative_energy_kcal_per_mol": 0.57}
{"conformer": "5", "shape": "C2-C3-C4-N5 53°; C3-C4-N5-C6 85°; C3-C4-C9-O10 -38°; C4-C9-O11-H20 -4°; hydrogen bond O11-H···N5 1.98 Å", "relative_energy_kcal_per_mol": 0.57}

**CCN(c1ncnn1C)[C@H]1CCOC1**

{"conformer": "1", "shape": "C1-C2-N3-C4 68°; C2-N3-C4-N5 -105°; C2-N3-C10-C11 -169°", "relative_energy_kcal_per_mol": 0.00}
{"conformer": "2", "shape": "C1-C2-N3-C4 76°; C2-N3-C4-N5 -105°; C2-N3-C10-C11 -162°", "relative_energy_kcal_per_mol": 0.13}
{"conformer": "3", "shape": "C1-C2-N3-C4 -75°; C2-N3-C4-N5 105°; C2-N3-C10-C11 55°", "relative_energy_kcal_per_mol": 0.14}
{"conformer": "4", "shape": "C1-C2-N3-C4 64°; C2-N3-C4-N5 45°; C2-N3-C10-C11 180°", "relative_energy_kcal_per_mol": 0.74}
{"conformer": "5", "shape": "C1-C2-N3-C4 -45°; C2-N3-C4-N5 128°; C2-N3-C10-C11 -62°", "relative_energy_kcal_per_mol": 1.19}